**Calculated conformers of CS[C@H]1CC[C@H]([C@@H]2CO2)C1=O (isolated molecules, atoms numbered as in the SMILES, hydrogens last, machine-learned potential, ±0.4 kJ/mol)**

| conformer | shape | energy above the lowest (kJ/mol) |
| --- | --- | --- |
| 1 | C1-S2-C3-C4 171°; C5-C6-C7-C8 29° | 0.00 |
| 2 | C1-S2-C3-C4 174°; C5-C6-C7-C8 148° | 0.64 |
| 3 | C1-S2-C3-C4 -73°; C5-C6-C7-C8 28° | 3.19 |
| 4 | C1-S2-C3-C4 -75°; C5-C6-C7-C8 149° | 5.52 |
| 5 | C1-S2-C3-C4 69°; C5-C6-C7-C8 42° | 7.43 |